Calculated conformers (gas phase, atoms numbered as in the SMILES, hydrogens last, ±0.4 kJ/mol):

**C1CC[C@H]2[C@@H](C1)[C@H]2OCC1CCNCC1**

| conformer | shape | energy above the lowest (kJ/mol) |
| --- | --- | --- |
| 1 | C5-C7-O8-C9 162°; C7-O8-C9-C10 -172°; O8-C9-C10-C11 179° | 0.0 |
| 2 | C5-C7-O8-C9 -88°; C7-O8-C9-C10 175°; O8-C9-C10-C11 60° | 1.3 |
| 3 | C5-C7-O8-C9 -86°; C7-O8-C9-C10 178°; O8-C9-C10-C11 -175° | 4.3 |
| 4 | C5-C7-O8-C9 158°; C7-O8-C9-C10 112°; O8-C9-C10-C11 173° | 7.6 |
| 5 | C5-C7-O8-C9 154°; C7-O8-C9-C10 -176°; O8-C9-C10-C11 -175° | 8.6 |

**C1CC[C@@H]2[C@@H](C1)C[C@@H]1CC[C@@H]12**

| conformer | shape | energy above the lowest (kJ/mol) |
| --- | --- | --- |
| 1 | C11 on C4 equatorial; C7 on C5 equatorial | 0.0 |
| 2 | differs in other angles | 23.5 |

**C1CC[C@@H]2[C@@H](C1)C[C@@H]1CC[C@H]12**

| conformer | shape | energy above the lowest (kJ/mol) |
| --- | --- | --- |
| 1 | C11 on C4 equatorial; C7 on C5 equatorial | 0.0 |
| 2 | differs in other angles | 19.3 |

**C1CC[C@@H]2[C@H](C1)C[C@@H]1CC[C@@H]12**

| conformer | shape | energy above the lowest (kJ/mol) |
| --- | --- | --- |
| 1 | C11 on C4 axial; C7 on C5 equatorial | 0.0 |
| 2 | differs in other angles | 8.6 |
| 3 | differs in other angles | 9.7 |
| 4 | differs in other angles | 21.9 |